## Computed reaction energies (isolated molecules, 298.15 K, ±0.7 kcal/mol)

reaction: heat of reaction (kcal/mol); Gibbs energy of reaction (kcal/mol); log10 K
CP(C)CO[SiH2]Oc1cccc([N+](=O)[O-])c1 + water (O) ⇌ CP(C)CO[SiH2]Oc1ccccc1 + nitric acid (O[N+](=O)[O-]): 30.4; 28.9; -21.2
CP(C)C(Cl)O[SiH2]Oc1ccccc1 + hydrogen chloride (Cl) ⇌ CP(C)CO[SiH2]Oc1ccccc1 + chlorine (ClCl): 30.1; 29.5; -21.6
CP(CCl)CO[SiH2]Oc1ccccc1 + hydrogen chloride (Cl) ⇌ CP(C)CO[SiH2]Oc1ccccc1 + chlorine (ClCl): 26.0; 25.0; -18.3
CP(C)CO[SiH2]Oc1ccc(Cl)cc1 + hydrogen chloride (Cl) ⇌ CP(C)CO[SiH2]Oc1ccccc1 + chlorine (ClCl): 28.6; 28.1; -20.6
CP(C)CO[SiH2]Oc1ccccc1[N+](=O)[O-] + water (O) ⇌ CP(C)CO[SiH2]Oc1ccccc1 + nitric acid (O[N+](=O)[O-]): 25.1; 23.7; -17.4
CP(C)CO[SiH2]Oc1cccc(Cl)c1 + hydrogen chloride (Cl) ⇌ CP(C)CO[SiH2]Oc1ccccc1 + chlorine (ClCl): 29.3; 28.5; -20.9
CP(C)[SiH2]OCc1cc(Cl)co1 + hydrogen chloride (Cl) ⇌ CP(C)[SiH2]OCc1ccco1 + chlorine (ClCl): 26.0; 25.3; -18.5
CP(C)[SiH2]OCc1occc1[N+](=O)[O-] + water (O) ⇌ CP(C)[SiH2]OCc1ccco1 + nitric acid (O[N+](=O)[O-]): 28.0; 26.1; -19.1
CP(CCl)[SiH2]OCc1ccco1 + hydrogen chloride (Cl) ⇌ CP(C)[SiH2]OCc1ccco1 + chlorine (ClCl): 26.8; 26.2; -19.2
CP(C)[SiH2]OCc1cc([N+](=O)[O-])co1 + water (O) ⇌ CP(C)[SiH2]OCc1ccco1 + nitric acid (O[N+](=O)[O-]): 27.0; 25.7; -18.8
CP(C)[SiH2]OCc1ccc(Cl)o1 + hydrogen chloride (Cl) ⇌ CP(C)[SiH2]OCc1ccco1 + chlorine (ClCl): 25.1; 25.1; -18.4
CO[SiH2]P(C)C + 2-methylfuran (Cc1ccco1) ⇌ CP(C)[SiH2]OCc1ccco1 + methane (C): -4.0; -0.2; 0.2
CP(C)[SiH2]OC(Cl)c1ccco1 + hydrogen chloride (Cl) ⇌ CP(C)[SiH2]OCc1ccco1 + chlorine (ClCl): 29.6; 29.0; -21.2
N#C[SiH2]OCS(=O)(=O)CCl + hydrogen chloride (Cl) ⇌ CS(=O)(=O)CO[SiH2]C#N + chlorine (ClCl): 20.5; 19.9; -14.6
CS(=O)(=O)C(Cl)O[SiH2]C#N + hydrogen chloride (Cl) ⇌ CS(=O)(=O)CO[SiH2]C#N + chlorine (ClCl): 26.4; 25.5; -18.7
CS(=O)(=O)CO[SiH2]C(N)=O ⇌ CS(=O)(=O)CO[SiH2]C#N + water (O): 9.6; -1.9; 1.4
CS(=O)(=O)C(Cl)O[SiH2]CC(=O)O + hydrogen chloride (Cl) ⇌ CS(=O)(=O)CO[SiH2]CC(=O)O + chlorine (ClCl): 27.0; 27.0; -19.8
COC(=O)C[SiH2]OCS(C)(=O)=O + water (O) ⇌ CS(=O)(=O)CO[SiH2]CC(=O)O + methanol (CO): 6.4; 5.3; -3.9
acetic acid (CC(=O)O) + C[SiH2]OCS(C)(=O)=O ⇌ CS(=O)(=O)CO[SiH2]CC(=O)O + methane (C): -2.2; 1.9; -1.4
CNC(=O)C[SiH2]OCS(C)(=O)=O + water (O) ⇌ CS(=O)(=O)CO[SiH2]CC(=O)O + methylamine (CN): 8.0; 7.6; -5.6
CC[SiH2]OCS(C)(=O)=O + formic acid (O=CO) ⇌ CS(=O)(=O)CO[SiH2]CC(=O)O + methane (C): -12.7; -9.3; 6.8
CS(=O)(=O)CO[SiH2]C(Cl)C(=O)O + hydrogen chloride (Cl) ⇌ CS(=O)(=O)CO[SiH2]CC(=O)O + chlorine (ClCl): 23.0; 22.9; -16.8
C[SiH2]OCS(C)(=O)=O + carbon dioxide (O=C=O) ⇌ CS(=O)(=O)CO[SiH2]CC(=O)O: 6.8; 19.0; -13.9
CS(=O)(=O)C(Cl)O[SiH2]Cl + hydrogen chloride (Cl) ⇌ CS(=O)(=O)CO[SiH2]Cl + chlorine (ClCl): 26.7; 26.1; -19.1
O=S(=O)(CCl)CO[SiH2]Cl + hydrogen chloride (Cl) ⇌ CS(=O)(=O)CO[SiH2]Cl + chlorine (ClCl): 22.3; 21.7; -15.9
CS(=O)(=O)[SiH2]OC(S)Cl + hydrogen chloride (Cl) ⇌ CS(=O)(=O)[SiH2]OCS + chlorine (ClCl): 26.8; 26.0; -19.0
O=S(=O)(CCl)[SiH2]OCS + hydrogen chloride (Cl) ⇌ CS(=O)(=O)[SiH2]OCS + chlorine (ClCl): 23.3; 22.6; -16.6